Calculated reaction energies (gas phase, 298.15 K, from a machine-learned potential, ±0.6 kcal/mol)

reaction	heat of reaction (kcal/mol)
FC1CCC(Br)CC1 + hydrogen chloride, Cl -> FC1CCC(Cl)CC1 + hydrogen bromide, Br	1.9
FC1CCC(Br)CC1 + chlorine, ClCl -> FC1CCC(Br)C(Cl)C1 + hydrogen chloride, Cl	-29.2
O=NOCC=CCCl + 1,3-butadiene, C=CC=C -> O=NOCC1CC=CCC1CCl	-41.4
O=NOCC=CCCl + bromine, BrBr -> O=NOCC(Br)C(Br)CCl	-27.5